Reaction enthalpies from bond strengths (computed, gas phase, 298.15 K, bond dissociation enthalpies in kJ/mol, machine-learned potential, ±2 kJ/mol):

NC(=O)CC(=O)CC1CCC1 + O -> NC(=O)C(O)C(=O)CC1CCC1 + [H][H]
Broken: C-H in NC(=O)CC(=O)CC1CCC1 382.5, O-H in O 496.4
Formed: C-O in NC(=O)C(O)C(=O)CC1CCC1 376.2, H-H in [H][H] 435.4
ΔH = 878.9 - 811.6 = 67.3 kJ/mol